# Computed enthalpies of isomers (gas phase, 298.15 K)

## C7H9FO3 (±0.2 kcal/mol)

isomer,enthalpy above the lowest of these (kcal/mol)
O=C(O)[C@@H]1C[C@@H](F)CCC1=O,0.0
O=C(O)[C@@H]1C[C@H](F)CCC1=O,1.1

## C5H8ClNO4S (±0.5 kcal/mol)

isomer,enthalpy above the lowest of these (kcal/mol)
NS(=O)(=O)[C@@]1(Cl)CC[C@H]1C(=O)O,0.0
CS(=O)(=O)CC(=O)O/N=C/CCl,42.5

## C5H9NOSi (±0.18 kcal/mol)

isomer,enthalpy above the lowest of these (kcal/mol)
N#CCCO/C=C/[SiH3],0.0
N#CCCO/C=C\[SiH3],2.5

## C11H10N2O (±0.6 kcal/mol)

isomer,enthalpy above the lowest of these (kcal/mol)
N#Cc1ccc(/C=N/C[C@@H]2CO2)cc1,43.9
CC(=O)N/C=C/c1ccc(C#N)cc1,0.0
C#CCC(=O)/N=C/c1ccc(N)cc1,41.9
N#C/C=N/C(=O)CCc1ccccc1,19.0
CC(=O)/C=N/Cc1ccc(C#N)cc1,18.8
CCC(=O)/N=C/c1ccc(C#N)cc1,7.8

## C8H10N2 (±0.5 kcal/mol)

isomer,enthalpy above the lowest of these (kcal/mol)
CN(C)C#Cc1ccc[nH]1,55.7
c1cnc2c(c1)NCCC2,0.0

## C13H14O5 (±0.3 kcal/mol)

isomer,enthalpy above the lowest of these (kcal/mol)
COc1ccc(/C=C/C(=O)OCCC(=O)O)cc1,0.0
COc1ccc(/C=C\C(=O)OCCC(=O)O)cc1,3.1